Calculated heats of reaction (isolated molecules, 298.15 K, ±2 kJ/mol)

reaction,type,reaction enthalpy (kJ/mol),Gibbs energy of reaction (kJ/mol)
C=CC(=C)CF + [H][H] (hydrogen) = C=CC(C)CF,hydrogenation of the C=C bond,-112.7,-78.4
C=CC(=C)CO + Br (hydrogen bromide) = C=C(CO)CCBr,addition of hydrogen bromide to the C=C bond,-60.3,-16.2
C=CC(=C)N + BrBr (bromine) = C=CC(N)(Br)CBr,addition of bromine to the C=C bond,-100.6,-54.9
C=CC(=C)NC(C)=O + O (water) = C=CC(C)(O)NC(C)=O,addition of water to the C=C bond,-54.5,-5.0
C=CC(=C)P(C)C + [H][H] (hydrogen) = C=CC(C)P(C)C,hydrogenation of the C=C bond,-113.1,-79.5
C=CC(=C)[SiH3] + Br (hydrogen bromide) = C=CC(C)([SiH3])Br,addition of hydrogen bromide to the C=C bond,-59.6,-14.1
C=CC(=C)[Si](C)(C)C + Cl (hydrogen chloride) = C=CC(CCl)[Si](C)(C)C,addition of hydrogen chloride to the C=C bond,-47.6,-5.0
C=CCC(=C)C=C + BrBr (bromine) = C=CCC(Br)(C=C)CBr,addition of bromine to the C=C bond,-105.6,-56.4